Calculated bonds broken and formed (isolated molecules, 298.15 K, bond dissociation enthalpies in kcal/mol, machine-learned potential, ±0.6 kcal/mol):

CC(=O)Oc1ncc(C#N)cn1 + O → N#Cc1cnc(O)nc1 + CC(=O)O
Broken: C-O in CC(=O)Oc1ncc(C#N)cn1 101.6, O-H in O 118.6
Formed: C-O in N#Cc1cnc(O)nc1 119.7, O-H in CC(=O)O 109.3
ΔH = 220.2 - 229.0 = -8.8 kcal/mol

CC(=O)Oc1ncc(C(C)(C)C)cn1 + CCl → COc1ncc(C(C)(C)C)cn1 + CC(=O)Cl
Broken: O-C in CC(=O)Oc1ncc(C(C)(C)C)cn1 84.9, C-Cl in CCl 83.6
Formed: O-C in COc1ncc(C(C)(C)C)cn1 77.7, C-Cl in CC(=O)Cl 84.2
ΔH = 168.5 - 161.9 = 6.6 kcal/mol